Computed reaction enthalpies from bond strengths (gas phase, 298.15 K, bond dissociation enthalpies in kcal/mol, ±0.5 kcal/mol):

C#CCC(O)NC(C)=O + ammonia (N) -> CC(=O)NC(N)O + propyne (C#CC)
Broken: C-C in C#CCC(O)NC(C)=O 74.4, N-H in ammonia (N) 107.2
Formed: C-N in CC(=O)NC(N)O 88.4, C-H in propyne (C#CC) 91.5
ΔH = 181.6 - 179.9 = 1.7 kcal/mol